# Isomers of C9H10O2S, computed (gas phase, 298.15 K, from a machine-learned potential, ±0.2 kcal/mol)

isomer: relative enthalpy (kcal/mol)
COC(=O)C/C=C/c1cccs1: 0.0
COC(=O)C/C=C\c1cccs1: 1.2